**Conformers (calculated, isolated molecules, atoms numbered as in the SMILES, hydrogens last, ±0.1 kcal/mol)**

NC[C@@H](F)C(=O)c1ccccc1:

conformer: shape, ΔE (kcal/mol)
1: H13-N1-C2-C3 -162°; N1-C2-C3-F4 170°; C2-C3-C5-O6 4°; C3-C5-C7-C8 -8°, 0.00
2: H13-N1-C2-C3 56°; N1-C2-C3-F4 -59°; C2-C3-C5-O6 14°; C3-C5-C7-C8 -11°, 0.17
3: H13-N1-C2-C3 -67°; N1-C2-C3-F4 63°; C2-C3-C5-O6 12°; C3-C5-C7-C8 171°, 0.55
4: H13-N1-C2-C3 -55°; N1-C2-C3-F4 59°; C2-C3-C5-O6 86°; C3-C5-C7-C8 -168°, 0.64
5: H13-N1-C2-C3 -64°; N1-C2-C3-F4 -61°; C2-C3-C5-O6 72°; C3-C5-C7-C8 -164°, 0.98

NC[C@@H](F)C1SCCS1:

1: H10-N1-C2-C3 -173°; N1-C2-C3-F4 -64°; C2-C3-C5-S6 -180°, 0.00
2: H10-N1-C2-C3 65°; N1-C2-C3-F4 58°; C2-C3-C5-S6 66°, 0.47
3: H10-N1-C2-C3 -65°; N1-C2-C3-F4 62°; C2-C3-C5-S6 66°, 0.53
4: H10-N1-C2-C3 -69°; N1-C2-C3-F4 -62°; C2-C3-C5-S6 179°, 0.62
5: H10-N1-C2-C3 87°; N1-C2-C3-F4 -179°; C2-C3-C5-S6 -56°, 1.05